# Conformers, computed (isolated molecules, atoms numbered as in the SMILES, hydrogens last, from a machine-learned potential, ±0.1 kcal/mol)

## CCc1ccc(CSc2ccc(CO)c(CC)c2CCO)nc1

conformer: shape | energy above the lowest (kcal/mol)
1: C1-C2-C3-C4 71°; C5-C6-C7-S8 -92°; C6-C7-S8-C9 63°; C7-S8-C9-C10 61°; C11-C12-C13-O14 -104° | 0.00
2: C1-C2-C3-C4 75°; C5-C6-C7-S8 47°; C6-C7-S8-C9 63°; C7-S8-C9-C10 15°; C11-C12-C13-O14 -107° | 3.35
3: C1-C2-C3-C4 -82°; C5-C6-C7-S8 99°; C6-C7-S8-C9 -50°; C7-S8-C9-C10 98°; C11-C12-C13-O14 -104° | 3.55
4: C1-C2-C3-C4 -86°; C5-C6-C7-S8 -79°; C6-C7-S8-C9 -179°; C7-S8-C9-C10 -2°; C11-C12-C13-O14 111° | 4.33
5: C1-C2-C3-C4 -83°; C5-C6-C7-S8 75°; C6-C7-S8-C9 -177°; C7-S8-C9-C10 -97°; C11-C12-C13-O14 113° | 5.82

## CCC/C(Br)=N\C

1: C1-C2-C3-C4 61°; C2-C3-C4-Br5 69° | 0.00
2: C1-C2-C3-C4 -179°; C2-C3-C4-Br5 78° | 0.29
3: C1-C2-C3-C4 -64°; C2-C3-C4-Br5 97° | 1.60

17
CCC/C(Br)=N\C conformer 1, 0.00 kcal/mol
C -0.4370 -1.7540 -0.4047
C 0.4520 -1.3683 0.7682
C 0.8413 0.1118 0.7519
C -0.3491 1.0224 0.8500
Br -1.1965 0.9461 2.5808
N -0.8672 1.7920 0.0098
C -0.2710 1.8947 -1.3194
H 0.0765 -1.5958 -1.3540
H -0.7211 -2.8032 -0.3506
H -1.3529 -1.1620 -0.4139
H 1.3685 -1.9587 0.7527
H -0.0531 -1.5906 1.7079
H 1.5037 0.3296 1.5898
H 1.3765 0.3434 -0.1702
H -0.8728 2.5758 -1.9118
H 0.7442 2.2890 -1.2644
H -0.2420 0.9277 -1.8222

17
CCC/C(Br)=N\C conformer 2, 0.29 kcal/mol
C -2.0047 -1.3087 -0.4968
C -0.5241 -0.9830 -0.6164
C -0.2627 0.5143 -0.4462
C 1.1930 0.8469 -0.5952
Br 1.7622 0.8937 -2.4343
N 2.0704 1.0595 0.2730
C 1.6805 1.0176 1.6797
H -2.5773 -0.7915 -1.2667
H -2.3976 -1.0027 0.4731
H -2.1816 -2.3768 -0.6081
H 0.0451 -1.5339 0.1351
H -0.1473 -1.2979 -1.5900
H -0.8304 1.0709 -1.1917
H -0.5980 0.8401 0.5397
H 2.5816 1.0101 2.2845
H 1.0875 0.1348 1.9229
H 1.1035 1.9066 1.9374

17
CCC/C(Br)=N\C conformer 3, 1.60 kcal/mol
C 2.0935 -0.1643 0.6768
C 0.6446 -0.5169 0.9804
C -0.1595 -0.9624 -0.2475
C -0.3053 0.1225 -1.2800
Br 0.9816 0.0275 -2.7080
N -1.1329 1.0626 -1.3382
C -2.1540 1.1599 -0.2997
H 2.1649 0.6970 0.0148
H 2.6048 -0.9953 0.1912
H 2.6279 0.0726 1.5955
H 0.6093 -1.3312 1.7056
H 0.1503 0.3359 1.4479
H 0.3133 -1.8310 -0.7015
H -1.1635 -1.2543 0.0673
H -2.8035 1.9968 -0.5336
H -1.7125 1.3279 0.6825
H -2.7591 0.2527 -0.2535

## CN(C)/C=C/C=C\C=C\OC(F)(F)F

1: C1-N2-C4-C5 8°; C4-C5-C6-C7 -180°; C6-C7-C8-C9 -180°; C8-C9-O10-C11 178°; C9-O10-C11-F12 -180° | 0.00
2: C1-N2-C4-C5 -151°; C4-C5-C6-C7 179°; C6-C7-C8-C9 180°; C8-C9-O10-C11 -1°; C9-O10-C11-F12 62° | 1.20
3: C1-N2-C4-C5 9°; C4-C5-C6-C7 -176°; C6-C7-C8-C9 40°; C8-C9-O10-C11 168°; C9-O10-C11-F12 -178° | 2.65

## CN(C)c1ccc([Si](C)(C)C)cc1

1: C1-N2-C4-C5 -17°; C6-C7-Si8-C9 1° | 0.00
2: C1-N2-C4-C5 -18°; C6-C7-Si8-C9 41° | 0.08

## ON[C@@H]1CC[C@@H](C(F)(F)F)[C@@H]1C(F)(F)F

1: H16-O1-N2-C3 -119°; O1-N2-C3-C4 -165°; C5-C6-C7-F8 -178°; C6-C11-C12-F13 56° | 0.00
2: H16-O1-N2-C3 123°; O1-N2-C3-C4 -176°; C5-C6-C7-F8 63°; C6-C11-C12-F13 56° | 1.00
3: H16-O1-N2-C3 126°; O1-N2-C3-C4 -74°; C5-C6-C7-F8 -57°; C6-C11-C12-F13 56° | 1.28
4: H16-O1-N2-C3 -127°; O1-N2-C3-C4 61°; C5-C6-C7-F8 63°; C6-C11-C12-F13 -164° | 1.85

## C#CCC(=O)CC(=O)C#CC

1: C2-C3-C4-O5 -149°; C3-C4-C6-C7 57°; C4-C6-C7-O8 12° | 0.00
2: C2-C3-C4-O5 -149°; C3-C4-C6-C7 59°; C4-C6-C7-O8 9° | 0.00
3: C2-C3-C4-O5 146°; C3-C4-C6-C7 -60°; C4-C6-C7-O8 -7° | 0.00
4: C2-C3-C4-O5 -152°; C3-C4-C6-C7 58°; C4-C6-C7-O8 10° | 0.01
5: C2-C3-C4-O5 147°; C3-C4-C6-C7 -62°; C4-C6-C7-O8 -3° | 0.03

19
C#CCC(=O)CC(=O)C#CC conformer 1, 0.00 kcal/mol
C 0.6779 -2.9345 0.1301
C 1.4961 -2.1321 0.5020
C 2.4716 -1.1347 0.9279
C 2.4457 0.1502 0.1083
O 3.4569 0.7853 -0.0652
C 1.1189 0.5988 -0.4651
C 0.0553 0.7821 0.5967
O 0.3130 0.7891 1.7815
C -1.2902 0.9824 0.1001
C -2.4020 1.1478 -0.3434
C -3.7542 1.3509 -0.8452
H -0.0366 -3.6540 -0.1842
H 2.2603 -0.8394 1.9577
H 3.4848 -1.5292 0.8891
H 1.2627 1.5476 -0.9821
H 0.7621 -0.1328 -1.1920
H -4.4670 0.7843 -0.2496
H -3.8346 1.0339 -1.8824
H -4.0206 2.4042 -0.7841

19
C#CCC(=O)CC(=O)C#CC conformer 2, 0.00 kcal/mol
C -0.5154 2.9934 -0.4299
C 0.3401 2.4451 -1.0774
C 1.3826 1.7546 -1.8282
C 2.0992 0.6635 -1.0408
O 3.2582 0.4112 -1.2633
C 1.3115 -0.0902 0.0081
C 0.0962 -0.7878 -0.5653
O -0.1056 -0.8734 -1.7576
C -0.7971 -1.3741 0.4127
C -1.5165 -1.8564 1.2551
C -2.4012 -2.4468 2.2501
H -1.2734 3.4875 0.1253
H 0.9380 1.2590 -2.6938
H 2.1392 2.4495 -2.1866
H 1.9596 -0.8365 0.4673
H 0.9766 0.5958 0.7883
H -3.1607 -3.0611 1.7721
H -2.8971 -1.6657 2.8231
H -1.8342 -3.0677 2.9407

19
C#CCC(=O)CC(=O)C#CC conformer 3, 0.00 kcal/mol
C -1.1691 2.7652 -0.9955
C -1.9061 1.8547 -0.7124
C -2.7732 0.7431 -0.3378
C -2.2587 -0.0723 0.8424
O -3.0297 -0.5686 1.6271
C -0.7628 -0.2491 0.9849
C -0.1381 -0.9413 -0.2083
O -0.7952 -1.4159 -1.1097
C 1.3081 -1.0203 -0.1821
C 2.5137 -1.0691 -0.1177
C 3.9677 -1.1402 -0.0687
H -0.5309 3.5712 -1.2598
H -3.7739 1.0888 -0.0875
H -2.8508 0.0463 -1.1751
H -0.2802 0.7225 1.1051
H -0.5605 -0.8409 1.8775
H 4.3996 -0.4458 -0.7868
H 4.3339 -0.8845 0.9229
H 4.3062 -2.1434 -0.3188

19
C#CCC(=O)CC(=O)C#CC conformer 4, 0.01 kcal/mol
C -0.9162 -2.0647 -1.9875
C -0.8711 -0.9138 -2.3420
C -0.8185 0.4903 -2.7327
C -1.1228 1.4691 -1.6039
O -1.5985 2.5511 -1.8482
C -0.8033 1.0459 -0.1875
C 0.6573 0.6958 0.0016
O 1.4965 0.9175 -0.8449
C 0.9890 0.1051 1.2818
C 1.2317 -0.3762 2.3634
C 1.5559 -0.9607 3.6573
H -0.9481 -3.0828 -1.6892
H 0.1889 0.7329 -3.0767
H -1.5119 0.7017 -3.5444
H -1.0593 1.8600 0.4905
H -1.4033 0.1756 0.0848
H 1.8275 -2.0077 3.5370
H 0.7072 -0.8992 4.3346
H 2.3992 -0.4398 4.1058